Bond strengths, calculated (isolated molecules, 298.15 K, machine-learned potential, ±0.02 eV)

Fc1cnccc1C(F)(F)F

{"bond": "C-F", "radicals_formed": "fluorine atom ([F]) + FC(F)(F)c1[c]cncc1", "bond_dissociation_enthalpy_ev": 5.392}
{"bond": "C-C", "radicals_formed": "Fc1[c]ccnc1 + F[C](F)F", "bond_dissociation_enthalpy_ev": 4.698}
{"bond": "C-F", "radicals_formed": "F[C](F)c1ccncc1F + fluorine atom ([F])", "bond_dissociation_enthalpy_ev": 5.139}
{"bond": "C-H", "radicals_formed": "Fc1[c]nccc1C(F)(F)F + hydrogen atom ([H])", "bond_dissociation_enthalpy_ev": 4.717}
{"bond": "C-H", "radicals_formed": "Fc1cn[c]cc1C(F)(F)F + hydrogen atom ([H])", "bond_dissociation_enthalpy_ev": 4.732}
{"bond": "C-H", "radicals_formed": "Fc1cnc[c]c1C(F)(F)F + hydrogen atom ([H])", "bond_dissociation_enthalpy_ev": 4.973}

CC(=O)NC(=Cc1ccc(F)cc1)C1CC1

{"bond": "C-C", "radicals_formed": "methyl radical ([CH3]) + O=[C]NC(=Cc1ccc(F)cc1)C1CC1", "bond_dissociation_enthalpy_ev": 3.793}
{"bond": "C-N", "radicals_formed": "acetyl radical (C[C]=O) + [NH]C(=Cc1ccc(F)cc1)C1CC1", "bond_dissociation_enthalpy_ev": 3.205}
{"bond": "C-N", "radicals_formed": "CC([NH])=O + Fc1ccc(C=[C]C2CC2)cc1", "bond_dissociation_enthalpy_ev": 4.491}
{"bond": "C-C", "radicals_formed": "[CH]=C(NC(C)=O)C1CC1 + Fc1cc[c]cc1", "bond_dissociation_enthalpy_ev": 5.088}
{"bond": "C-F", "radicals_formed": "CC(=O)NC(=Cc1cc[c]cc1)C1CC1 + fluorine atom ([F])", "bond_dissociation_enthalpy_ev": 5.493}
{"bond": "C-C", "radicals_formed": "CC(=O)N[C]=Cc1ccc(F)cc1 + [CH]1CC1", "bond_dissociation_enthalpy_ev": 4.628}
{"bond": "C-H", "radicals_formed": "[CH2]C(=O)NC(=Cc1ccc(F)cc1)C1CC1 + hydrogen atom ([H])", "bond_dissociation_enthalpy_ev": 4.231}
{"bond": "N-H", "radicals_formed": "CC(=O)[N]C(=Cc1ccc(F)cc1)C1CC1 + hydrogen atom ([H])", "bond_dissociation_enthalpy_ev": 3.795}
{"bond": "C-H", "radicals_formed": "CC(=O)NC(=[C]c1ccc(F)cc1)C1CC1 + hydrogen atom ([H])", "bond_dissociation_enthalpy_ev": 4.519}
{"bond": "C-H", "radicals_formed": "CC(=O)NC(=Cc1[c]cc(F)cc1)C1CC1 + hydrogen atom ([H])", "bond_dissociation_enthalpy_ev": 4.787}
{"bond": "C-H", "radicals_formed": "CC(=O)NC(=Cc1c[c]c(F)cc1)C1CC1 + hydrogen atom ([H])", "bond_dissociation_enthalpy_ev": 4.977}
{"bond": "C-H", "radicals_formed": "CC(=O)NC(=Cc1ccc(F)cc1)[C]1CC1 + hydrogen atom ([H])", "bond_dissociation_enthalpy_ev": 4.094}
{"bond": "C-H", "radicals_formed": "CC(=O)NC(=Cc1ccc(F)cc1)C1[CH]C1 + hydrogen atom ([H])", "bond_dissociation_enthalpy_ev": 4.715}

CC(C)C1CCC=C1N

{"bond": "C-C", "radicals_formed": "methyl radical ([CH3]) + C[CH]C1CCC=C1N", "bond_dissociation_enthalpy_ev": 3.785}
{"bond": "C-C", "radicals_formed": "isopropyl radical (C[CH]C) + NC1=CCC[CH]1", "bond_dissociation_enthalpy_ev": 3.170}
{"bond": "C-N", "radicals_formed": "CC(C)C1[C]=CCC1 + amino radical ([NH2])", "bond_dissociation_enthalpy_ev": 4.574}
{"bond": "C-H", "radicals_formed": "[CH2]C(C)C1CCC=C1N + hydrogen atom ([H])", "bond_dissociation_enthalpy_ev": 4.388}
{"bond": "C-H", "radicals_formed": "C[C](C)C1CCC=C1N + hydrogen atom ([H])", "bond_dissociation_enthalpy_ev": 4.181}
{"bond": "C-H", "radicals_formed": "CC(C)[C]1CCC=C1N + hydrogen atom ([H])", "bond_dissociation_enthalpy_ev": 3.656}
{"bond": "C-H", "radicals_formed": "CC(C)C1[CH]CC=C1N + hydrogen atom ([H])", "bond_dissociation_enthalpy_ev": 4.188}
{"bond": "C-H", "radicals_formed": "CC(C)C1C[CH]C=C1N + hydrogen atom ([H])", "bond_dissociation_enthalpy_ev": 3.639}
{"bond": "C-H", "radicals_formed": "CC(C)C1CC[C]=C1N + hydrogen atom ([H])", "bond_dissociation_enthalpy_ev": 4.969}
{"bond": "N-H", "radicals_formed": "CC(C)C1CCC=C1[NH] + hydrogen atom ([H])", "bond_dissociation_enthalpy_ev": 3.735}

COCc1cccc(C=[N+]=[N-])c1

{"bond": "C-O", "radicals_formed": "methyl radical ([CH3]) + [N-]=[N+]=Cc1cccc(C[O])c1", "bond_dissociation_enthalpy_ev": 3.619}
{"bond": "C-O", "radicals_formed": "methoxy radical (C[O]) + [CH2]c1cccc(C=[N+]=[N-])c1", "bond_dissociation_enthalpy_ev": 3.165}
{"bond": "C-C", "radicals_formed": "[CH2]OC + [N-]=[N+]=Cc1c[c]ccc1", "bond_dissociation_enthalpy_ev": 4.296}
{"bond": "C-C", "radicals_formed": "COCc1c[c]ccc1 + [CH]=[N+]=[N-]", "bond_dissociation_enthalpy_ev": 4.514}
{"bond": "C-H", "radicals_formed": "[CH2]OCc1cccc(C=[N+]=[N-])c1 + hydrogen atom ([H])", "bond_dissociation_enthalpy_ev": 4.188}
{"bond": "C-H", "radicals_formed": "CO[CH]c1cccc(C=[N+]=[N-])c1 + hydrogen atom ([H])", "bond_dissociation_enthalpy_ev": 3.606}
{"bond": "C-H", "radicals_formed": "COCc1[c]ccc(C=[N+]=[N-])c1 + hydrogen atom ([H])", "bond_dissociation_enthalpy_ev": 4.916}
{"bond": "C-H", "radicals_formed": "COCc1c[c]cc(C=[N+]=[N-])c1 + hydrogen atom ([H])", "bond_dissociation_enthalpy_ev": 4.881}
{"bond": "C-H", "radicals_formed": "COCc1cc[c]c(C=[N+]=[N-])c1 + hydrogen atom ([H])", "bond_dissociation_enthalpy_ev": 4.911}
{"bond": "C-H", "radicals_formed": "COCc1cccc([C]=[N+]=[N-])c1 + hydrogen atom ([H])", "bond_dissociation_enthalpy_ev": 4.078}
{"bond": "C-H", "radicals_formed": "COCc1[c]c(C=[N+]=[N-])ccc1 + hydrogen atom ([H])", "bond_dissociation_enthalpy_ev": 4.905}